# Tautomers, calculated (gas phase, 298.15 K, from a machine-learned potential, ±0.6 kcal/mol)

tautomer A: tautomer B; ΔH (A to B) (kcal/mol); ΔG (A to B) (kcal/mol); B at equilibrium (%)
O=C(O)C1CCC(F)C(=[N+]([O-])O)C1: O=C(O)C1CCC(F)C([N+](=O)[O-])C1; -13.3; -12.6; >99
O=[N+]([O-])C1CC(=C(O)O)CCC1F: O=C(O)C1CCC(F)C([N+](=O)[O-])C1; -24.9; -23.8; >99
[O-][N+](O)=C1CC(=C(O)O)CCC1F: O=C(O)C1CCC(F)C([N+](=O)[O-])C1; -38.6; -37.6; >99
[O-][N+](O)=C1C=Nc2cc(F)ccc21: O=[N+]([O-])c1c[nH]c2cc(F)ccc12; -15.8; -15.7; >99
O=[N+]([O-])C1C=Nc2cc(F)ccc21: O=[N+]([O-])c1c[nH]c2cc(F)ccc12; -15.1; -14.8; >99
C#Cc1cncc(=O)[nH]1: C#Cc1cncc(O)n1; -1.2; -1.1; 86
C=C(O)C1C=C(Cc2ccccc2)N=N1: CC(=O)c1cc(Cc2ccccc2)[nH]n1; -41.9; -42.4; >99
CC(=O)C1C=C(Cc2ccccc2)N=N1: CC(=O)c1cc(Cc2ccccc2)[nH]n1; -29.8; -29.8; >99
C=C(O)c1cc(Cc2ccccc2)[nH]n1: CC(=O)c1cc(Cc2ccccc2)[nH]n1; -10.4; -11.2; >99
CC(O)=C1C=C(Cc2ccccc2)N=N1: CC(=O)c1cc(Cc2ccccc2)[nH]n1; -21.8; -22.3; >99